**Enthalpies of homolysis (computed, gas phase, 298.15 K, some bonds left out, ±0.5 kcal/mol)**

CC1CSCC1C(N)=O

bond: radicals formed, enthalpy of homolysis (kcal/mol)
N-H: CC1CSCC1C([NH])=O + [H], 112.9
C-H: [CH2]C1CSCC1C(N)=O + [H], 101.9
C-N: CC1CSCC1[C]=O + [NH2], 99.5
C-H: C[C]1CSCC1C(N)=O + [H], 95.6
C-H: CC1CSC[C]1C(N)=O + [H], 92.7
C-H: CC1[CH]SCC1C(N)=O + [H], 91.7
C-H: CC1CS[CH]C1C(N)=O + [H], 90.6
C-C: [CH3] + NC(=O)C1[CH]CSC1, 88.0
C-C: CC1[CH]CSC1 + N[C]=O, 86.2

CC1CSOC1N

N-H: CC1CSOC1[NH] + [H], 103.9
C-H: [CH2]C1CSOC1N + [H], 102.1
C-H: C[C]1CSOC1N + [H], 96.8
C-H: CC1[CH]SOC1N + [H], 90.5
C-N: CC1[CH]OSC1 + [NH2], 90.0
C-C: [CH3] + NC1[CH]CSO1, 89.1